## Conformers of Oc1cc(OC(F)(F)F)on1, computed (gas phase, atoms numbered as in the SMILES, hydrogens last, ±0.1 kcal/mol)

conformer  shape                                                   ΔE (kcal/mol)
1          H12-O1-C2-C3 -179°; C3-C4-O5-C6 1°; C4-O5-C6-F7 61°     0.00
2          H12-O1-C2-C3 180°; C3-C4-O5-C6 180°; C4-O5-C6-F7 -180°  1.35
3          H12-O1-C2-C3 1°; C3-C4-O5-C6 0°; C4-O5-C6-F7 60°        3.85
4          H12-O1-C2-C3 -1°; C3-C4-O5-C6 179°; C4-O5-C6-F7 -180°   5.17